Reaction thermochemistry (computed, isolated molecules, 298.15 K, ±0.6 kcal/mol)

reaction: type | ΔH (kcal/mol) | Gibbs energy of reaction (kcal/mol)
NNc1cc(O)on1 + chlorine, ClCl ⇌ NNc1noc(O)c1Cl + hydrogen chloride, Cl: chlorination of the aromatic ring | -24.1 | -23.9
NNc1cc(O)on1 + nitric acid, O[N+](=O)[O-] ⇌ NNc1noc(O)c1[N+](=O)[O-] + water, O: nitration of the aromatic ring with nitric acid | -32.6 | -30.7
NNc1ccc(F)cc1 + chlorine, ClCl ⇌ NNc1ccc(F)cc1Cl + hydrogen chloride, Cl: chlorination of the aromatic ring | -29.3 | -28.7
NNc1ccc(F)cc1 + nitric acid, O[N+](=O)[O-] ⇌ NNc1ccc(F)cc1[N+](=O)[O-] + water, O: nitration of the aromatic ring with nitric acid | -30.5 | -29.0
NNc1ccc(F)cc1 + nitric acid, O[N+](=O)[O-] ⇌ NNc1ccc(F)c([N+](=O)[O-])c1 + water, O: nitration of the aromatic ring with nitric acid | -24.0 | -22.7
NNc1ccc(F)cc1 + chlorine, ClCl ⇌ NNc1ccc(F)c(Cl)c1 + hydrogen chloride, Cl: chlorination of the aromatic ring | -27.0 | -26.5
NNc1ccc(S)nc1 + nitric acid, O[N+](=O)[O-] ⇌ NNc1ccc(S)nc1[N+](=O)[O-] + water, O: nitration of the aromatic ring with nitric acid | -30.9 | -29.4
NNc1ccc(S)nc1 + chlorine, ClCl ⇌ NNc1ccc(S)nc1Cl + hydrogen chloride, Cl: chlorination of the aromatic ring | -32.0 | -31.5
NNc1ccc(S)nc1 + nitric acid, O[N+](=O)[O-] ⇌ NNc1cnc(S)c([N+](=O)[O-])c1 + water, O: nitration of the aromatic ring with nitric acid | -25.3 | -23.6
NNc1ccc(S)nc1 + chlorine, ClCl ⇌ NNc1cnc(S)c(Cl)c1 + hydrogen chloride, Cl: chlorination of the aromatic ring | -28.6 | -28.0
NNc1ccc[nH]1 + chlorine, ClCl ⇌ NNc1[nH]ccc1Cl + hydrogen chloride, Cl: chlorination of the aromatic ring | -28.5 | -28.0
NNc1ccc[nH]1 + nitric acid, O[N+](=O)[O-] ⇌ NNc1[nH]ccc1[N+](=O)[O-] + water, O: nitration of the aromatic ring with nitric acid | -37.9 | -35.8
NNc1ccc[nH]1 + chlorine, ClCl ⇌ NNc1cc(Cl)c[nH]1 + hydrogen chloride, Cl: chlorination of the aromatic ring | -27.8 | -27.3
NNc1ccc[nH]1 + nitric acid, O[N+](=O)[O-] ⇌ NNc1cc([N+](=O)[O-])c[nH]1 + water, O: nitration of the aromatic ring with nitric acid | -32.4 | -30.9
NNc1cccc(F)c1 + chlorine, ClCl ⇌ NNc1cc(F)cc(Cl)c1 + hydrogen chloride, Cl: chlorination of the aromatic ring | -28.8 | -28.4
NNc1cccc(F)c1 + nitric acid, O[N+](=O)[O-] ⇌ NNc1cccc(F)c1[N+](=O)[O-] + water, O: nitration of the aromatic ring with nitric acid | -24.0 | -22.5
NNc1cccc(F)c1 + chlorine, ClCl ⇌ NNc1ccc(Cl)c(F)c1 + hydrogen chloride, Cl: chlorination of the aromatic ring | -26.3 | -25.9
NNc1cccc(F)c1 + nitric acid, O[N+](=O)[O-] ⇌ NNc1cc(F)cc([N+](=O)[O-])c1 + water, O: nitration of the aromatic ring with nitric acid | -29.5 | -28.2
NNc1ccccc1F + chlorine, ClCl ⇌ NNc1ccc(Cl)cc1F + hydrogen chloride, Cl: chlorination of the aromatic ring | -28.4 | -27.9
NNc1ccccc1F + nitric acid, O[N+](=O)[O-] ⇌ NNc1c(F)cccc1[N+](=O)[O-] + water, O: nitration of the aromatic ring with nitric acid | -26.2 | -24.7
NNc1ccccc1F + chlorine, ClCl ⇌ NNc1c(F)cccc1Cl + hydrogen chloride, Cl: chlorination of the aromatic ring | -26.9 | -26.5
NNc1ccccc1F + nitric acid, O[N+](=O)[O-] ⇌ NNc1cccc([N+](=O)[O-])c1F + water, O: nitration of the aromatic ring with nitric acid | -23.5 | -22.3
NNc1ccccn1 + chlorine, ClCl ⇌ NNc1cccc(Cl)n1 + hydrogen chloride, Cl: chlorination of the aromatic ring | -31.1 | -30.7
NNc1ccccn1 + nitric acid, O[N+](=O)[O-] ⇌ NNc1cccc([N+](=O)[O-])n1 + water, O: nitration of the aromatic ring with nitric acid | -29.8 | -28.5
NNc1ccccn1 + chlorine, ClCl ⇌ NNc1cc(Cl)ccn1 + hydrogen chloride, Cl: chlorination of the aromatic ring | -29.5 | -29.1
NNc1ccccn1 + nitric acid, O[N+](=O)[O-] ⇌ NNc1ncccc1[N+](=O)[O-] + water, O: nitration of the aromatic ring with nitric acid | -30.4 | -29.4
NNc1cccnn1 + nitric acid, O[N+](=O)[O-] ⇌ NNc1nnccc1[N+](=O)[O-] + water, O: nitration of the aromatic ring with nitric acid | -27.5 | -26.4
NNc1cccnn1 + chlorine, ClCl ⇌ NNc1cc(Cl)cnn1 + hydrogen chloride, Cl: chlorination of the aromatic ring | -28.5 | -28.1
NNc1cccnn1 + chlorine, ClCl ⇌ NNc1nnccc1Cl + hydrogen chloride, Cl: chlorination of the aromatic ring | -29.2 | -28.7
NNc1cccnn1 + nitric acid, O[N+](=O)[O-] ⇌ NNc1cc([N+](=O)[O-])cnn1 + water, O: nitration of the aromatic ring with nitric acid | -26.4 | -25.0
NNc1ccco1 + chlorine, ClCl ⇌ NNc1ccc(Cl)o1 + hydrogen chloride, Cl: chlorination of the aromatic ring | -26.1 | -25.8
NNc1ccco1 + chlorine, ClCl ⇌ NNc1cc(Cl)co1 + hydrogen chloride, Cl: chlorination of the aromatic ring | -26.4 | -26.1
NNc1ccco1 + nitric acid, O[N+](=O)[O-] ⇌ NNc1ccc([N+](=O)[O-])o1 + water, O: nitration of the aromatic ring with nitric acid | -27.1 | -25.9
NNc1ccco1 + nitric acid, O[N+](=O)[O-] ⇌ NNc1occc1[N+](=O)[O-] + water, O: nitration of the aromatic ring with nitric acid | -32.7 | -31.4
NNc1ccn[nH]1 + nitric acid, O[N+](=O)[O-] ⇌ NNc1[nH]ncc1[N+](=O)[O-] + water, O: nitration of the aromatic ring with nitric acid | -34.7 | -32.9
NNc1ccn[nH]1 + chlorine, ClCl ⇌ NNc1[nH]ncc1Cl + hydrogen chloride, Cl: chlorination of the aromatic ring | -27.0 | -26.7
NNc1ccn[nH]1 + nitric acid, O[N+](=O)[O-] ⇌ NNc1cc([N+](=O)[O-])n[nH]1 + water, O: nitration of the aromatic ring with nitric acid | -28.0 | -26.8
NNc1ccn[nH]1 + chlorine, ClCl ⇌ NNc1cc(Cl)n[nH]1 + hydrogen chloride, Cl: chlorination of the aromatic ring | -28.4 | -28.0
NNc1ccncn1 + nitric acid, O[N+](=O)[O-] ⇌ NNc1ccnc([N+](=O)[O-])n1 + water, O: nitration of the aromatic ring with nitric acid | -26.4 | -25.4
NNc1ccncn1 + chlorine, ClCl ⇌ NNc1ncncc1Cl + hydrogen chloride, Cl: chlorination of the aromatic ring | -28.8 | -28.4
NNc1ccncn1 + nitric acid, O[N+](=O)[O-] ⇌ NNc1cc([N+](=O)[O-])ncn1 + water, O: nitration of the aromatic ring with nitric acid | -27.5 | -26.5
NNc1ccncn1 + chlorine, ClCl ⇌ NNc1ccnc(Cl)n1 + hydrogen chloride, Cl: chlorination of the aromatic ring | -30.6 | -30.2
NNc1ccno1 + chlorine, ClCl ⇌ NNc1oncc1Cl + hydrogen chloride, Cl: chlorination of the aromatic ring | -24.2 | -24.2
NNc1ccno1 + chlorine, ClCl ⇌ NNc1cc(Cl)no1 + hydrogen chloride, Cl: chlorination of the aromatic ring | -26.8 | -26.3
NNc1ccno1 + nitric acid, O[N+](=O)[O-] ⇌ NNc1cc([N+](=O)[O-])no1 + water, O: nitration of the aromatic ring with nitric acid | -22.4 | -21.3
NNc1ccno1 + nitric acid, O[N+](=O)[O-] ⇌ NNc1oncc1[N+](=O)[O-] + water, O: nitration of the aromatic ring with nitric acid | -30.6 | -29.6